## Geometry and vibrations, computed (isolated molecules, Å, at the energy minimum)

### C=C[C@H](CCO)OC(=O)C[C@H]1CO1, C9H14O4

Frequencies (harmonic, cm-1): 22, 47, 77, 81, 105, 112, 153, 184, 200, 231, 281, 337, 358, 408, 430, 472, 534, 552, 579, 618, 655, 782, 792, 810, 869, 909, 933, 937, 950, 960, 1008, 1017, 1029, 1042, 1081, 1106, 1108, 1126, 1141, 1171, 1176, 1217, 1228, 1252, 1294, 1306, 1318, 1340, 1368, 1394, 1402, 1408, 1439, 1449, 1456, 1471, 1484, 1517, 1537, 1697, 1766, 3015, 3040, 3073, 3077, 3094, 3100, 3125, 3131, 3139, 3157, 3168, 3228, 3255, 3764
Zero-point energy: 6.143 eV
Entropy at 298.15 K (vibrations below 60 cm^-1 counted as 60): 487.8 J/(mol K)
Rotational constants (GHz): 1.131, 0.567, 0.430

27
C=C[C@H](CCO)OC(=O)C[C@H]1CO1
C -0.70 1.31 2.04
C -0.02 0.58 2.92
H 0.83 -2.34 -1.76
C 0.38 -0.55 -0.72
H 4.38 -1.17 -0.70
C 0.92 -1.96 -0.75
H 0.48 -0.33 2.63
H -2.90 0.35 0.70
C -2.31 1.07 0.14
H 2.77 -2.99 -0.18
C -0.86 0.99 0.59
O 2.76 -1.07 0.68
O 0.61 0.27 -1.57
H 0.05 0.89 3.95
H -3.55 0.94 -1.60
H -0.87 1.50 -2.15
C 2.37 -2.00 -0.33
O -1.79 1.78 -2.14
O -0.36 -0.34 0.36
H -0.26 1.68 -0.00
H -2.20 -0.18 -1.61
H 0.34 -2.58 -0.08
C 3.32 -0.93 -0.63
C -2.50 0.84 -1.35
H 2.99 -0.06 -1.18
H -2.68 2.07 0.38
H -1.18 2.23 2.35

### C=C[C@H](CCO)OC(=O)C[C@@H]1CO1, C9H14O4

Frequencies (harmonic, cm-1): 43, 75, 77, 78, 113, 130, 153, 163, 204, 224, 270, 328, 371, 375, 428, 464, 474, 528, 575, 628, 691, 774, 796, 804, 865, 911, 927, 935, 951, 958, 994, 1012, 1029, 1055, 1079, 1090, 1103, 1109, 1172, 1174, 1178, 1212, 1241, 1272, 1288, 1304, 1324, 1342, 1366, 1396, 1402, 1426, 1437, 1446, 1459, 1482, 1484, 1516, 1533, 1695, 1784, 3040, 3047, 3076, 3083, 3093, 3105, 3129, 3134, 3147, 3155, 3171, 3233, 3245, 3774
Zero-point energy: 6.147 eV
Entropy at 298.15 K (vibrations below 60 cm^-1 counted as 60): 486.4 J/(mol K)
Rotational constants (GHz): 1.223, 0.582, 0.449

27
C=C[C@H](CCO)OC(=O)C[C@@H]1CO1
C -2.41 -0.53 -0.44
H 2.05 -1.29 1.46
C -1.01 -0.34 -0.96
H 0.25 0.13 2.23
H 3.32 -2.91 -1.78
H 1.33 -1.60 -2.22
H 3.52 -2.11 -0.13
C 1.86 -1.48 -1.29
H -0.03 1.87 1.07
H -2.42 -1.30 0.33
O -1.98 1.63 0.75
C 1.18 0.61 1.91
O -0.75 0.21 -2.00
C -2.65 2.07 -0.44
O -0.11 -0.81 -0.10
H 2.95 0.08 0.82
C -2.94 0.76 0.14
H -3.06 -0.84 -1.26
C 2.95 -2.21 -1.05
H -3.35 2.88 -0.28
O 0.91 1.86 1.31
C 1.28 -0.46 -0.37
H 1.78 0.79 2.81
H 1.26 0.51 -0.87
H -2.02 2.13 -1.32
C 1.95 -0.32 0.98
H -3.85 0.66 0.71

### NN[C@H]1CCSC[C@H](S(=O)(=O)N[C@]23CC[C@H](C(N)=O)C[C@H]2C3)C1, C14H26N4O3S2

Frequencies (harmonic, cm-1): 12, 20, 26, 38, 49, 58, 80, 100, 121, 125, 132, 170, 185, 202, 209, 220, 243, 250, 251, 260, 321, 326, 337, 343, 358, 375, 384, 423, 434, 452, 476, 481, 491, 529, 558, 566, 579, 582, 594, 646, 653, 663, 713, 731, 754, 772, 800, 810, 819, 826, 876, 886, 891, 904, 922, 936, 947, 955, 961, 980, 1000, 1001, 1006, 1034, 1041, 1055, 1075, 1078, 1089, 1119, 1122, 1140, 1151, 1157, 1169, 1176, 1185, 1192, 1195, 1227, 1235, 1243, 1262, 1270, 1287, 1297, 1301, 1303, 1316, 1322, 1328, 1333, 1360, 1367, 1373, 1377, 1378, 1388, 1399, 1416, 1420, 1426, 1438, 1470, 1484, 1488, 1494, 1502, 1503, 1510, 1514, 1524, 1626, 1682, 1766, 2979, 3012, 3027, 3040, 3045, 3048, 3049, 3064, 3073, 3079, 3091, 3095, 3098, 3104, 3116, 3118, 3135, 3136, 3165, 3232, 3431, 3524, 3556, 3573, 3611, 3754
Zero-point energy: 11.380 eV
Entropy at 298.15 K (vibrations below 60 cm^-1 counted as 60): 677.4 J/(mol K)
Rotational constants (GHz): 0.413, 0.111, 0.107

49
NN[C@H]1CCSC[C@H](S(=O)(=O)N[C@]23CC[C@H](C(N)=O)C[C@H]2C3)C1
C -0.28 -1.60 1.91
H 1.65 2.84 -2.92
S -0.62 0.90 0.90
H -1.93 -3.06 2.93
H 2.40 0.56 1.39
H -2.09 1.45 -3.81
O -1.67 0.37 0.08
C -0.89 2.19 -2.18
H 0.34 1.65 -4.53
C -0.82 -1.40 3.33
H 0.39 -2.46 1.92
C 0.49 -0.44 1.27
O -0.68 -1.41 -4.94
H 1.93 -0.08 -3.78
O -0.94 1.59 2.12
C -0.05 0.74 -4.06
N -1.41 -2.69 3.71
H 0.64 -0.91 -2.92
C 1.70 0.07 2.06
H 0.42 0.06 4.34
C 1.02 0.08 -3.20
H 0.82 -0.79 0.29
C 0.37 1.87 -1.39
S 2.66 -1.22 2.87
C 1.55 -1.78 4.21
C 0.25 -1.01 4.36
C -1.26 1.11 -3.19
H -0.76 3.14 -2.71
C 1.34 0.85 -1.95
N -2.33 -2.61 4.79
H -1.82 -2.71 5.66
H -1.07 -0.24 -7.11
H -2.79 -1.71 4.81
H 1.39 0.83 2.79
C 1.69 2.31 -1.97
H -1.59 0.21 -2.66
H 1.33 -2.84 4.04
H 1.89 0.29 -1.20
H -1.72 2.32 -1.49
N 0.31 1.95 0.05
H -0.16 -1.23 5.35
H 2.45 2.66 -1.29
H -1.59 -0.61 3.32
C -0.50 -0.22 -5.15
H -0.56 1.32 -6.53
N -0.71 0.34 -6.37
H 0.21 2.88 0.43
H 2.13 -1.71 5.13
H -1.12 -1.85 1.25

### NN[C@H]1CCSC[C@H](S(=O)(=O)N[C@]23CC[C@H](C(N)=O)C[C@@H]2C3)C1, C14H26N4O3S2

Frequencies (harmonic, cm-1): 18, 27, 36, 41, 78, 82, 99, 126, 135, 152, 174, 196, 210, 212, 238, 246, 256, 264, 278, 294, 310, 321, 348, 353, 364, 378, 398, 419, 437, 449, 478, 495, 509, 537, 552, 576, 590, 620, 651, 672, 686, 711, 732, 762, 767, 791, 794, 807, 822, 851, 856, 867, 868, 889, 890, 916, 930, 952, 955, 981, 988, 1002, 1012, 1019, 1048, 1052, 1079, 1089, 1103, 1104, 1126, 1131, 1135, 1163, 1166, 1185, 1190, 1206, 1219, 1222, 1236, 1253, 1259, 1277, 1291, 1294, 1295, 1313, 1317, 1321, 1332, 1341, 1345, 1350, 1369, 1373, 1382, 1393, 1397, 1410, 1433, 1458, 1468, 1473, 1477, 1485, 1492, 1496, 1505, 1507, 1514, 1516, 1631, 1702, 1735, 2932, 3010, 3042, 3052, 3057, 3060, 3061, 3064, 3066, 3068, 3080, 3095, 3103, 3111, 3112, 3114, 3117, 3123, 3156, 3261, 3379, 3410, 3523, 3538, 3605, 3746
Zero-point energy: 11.408 eV
Entropy at 298.15 K (vibrations below 60 cm^-1 counted as 60): 652.8 J/(mol K)
Rotational constants (GHz): 0.364, 0.166, 0.148

49
NN[C@H]1CCSC[C@H](S(=O)(=O)N[C@]23CC[C@H](C(N)=O)C[C@@H]2C3)C1
H -4.08 2.13 1.27
H -2.61 3.88 1.23
C 0.87 -1.31 0.94
S 1.64 3.27 0.44
C 2.56 -2.33 -1.96
H -0.94 3.92 3.05
S -1.09 0.43 -1.52
C 1.95 -3.10 -0.80
C -0.50 1.64 -0.33
H 2.98 -1.70 0.48
H 3.44 -2.63 -3.76
H -2.31 -2.11 -0.62
H 0.93 2.50 -1.68
C -1.79 3.15 1.25
H 3.11 -4.09 -2.88
H 2.58 -3.98 -0.64
C -0.36 -3.12 -0.09
O 2.53 -1.11 -2.04
H -0.03 -3.55 0.85
O -2.45 0.15 -1.19
H -3.26 0.84 0.72
N -3.44 1.39 1.54
N -0.21 -0.93 -1.27
H 0.51 -4.70 -1.29
H 0.20 -3.20 -2.16
O -0.75 0.88 -2.83
H -2.04 -2.45 1.14
C 0.92 2.04 -0.69
H 2.19 -2.99 1.33
H 0.59 2.01 2.22
C 2.05 -2.27 0.53
H -2.41 2.56 -0.71
H 1.36 3.49 2.73
C -1.61 -2.33 0.16
H -2.30 2.17 2.95
C -0.63 3.80 2.00
C -0.28 -1.61 0.02
H 0.60 -1.52 1.98
H 1.19 -0.27 0.89
N -2.19 1.95 1.97
H -0.53 1.08 0.61
H -1.07 3.69 -0.71
H 0.73 -0.81 -1.64
C 0.50 -3.61 -1.20
C -1.48 2.81 -0.21
H -0.47 4.81 1.60
C 0.70 3.06 1.98
N 3.12 -3.09 -2.92
H 1.58 1.16 -0.73

### NN[C@H]1CCSC[C@@H](S(=O)(=O)N[C@]23CC[C@@H](C(N)=O)C[C@H]2C3)C1, C14H26N4O3S2

Frequencies (harmonic, cm-1): 11, 23, 25, 30, 37, 60, 87, 109, 114, 130, 150, 164, 173, 182, 204, 219, 238, 258, 276, 280, 308, 314, 321, 329, 346, 387, 396, 410, 427, 450, 478, 492, 501, 520, 544, 567, 584, 591, 610, 617, 654, 656, 704, 726, 749, 759, 772, 792, 826, 839, 868, 888, 898, 917, 922, 929, 938, 959, 969, 978, 988, 997, 1002, 1050, 1053, 1057, 1081, 1083, 1105, 1111, 1127, 1142, 1146, 1147, 1156, 1163, 1181, 1199, 1208, 1228, 1240, 1245, 1252, 1268, 1280, 1301, 1306, 1312, 1314, 1322, 1334, 1345, 1352, 1362, 1367, 1370, 1376, 1377, 1393, 1398, 1422, 1437, 1440, 1466, 1489, 1490, 1498, 1499, 1502, 1507, 1515, 1515, 1626, 1677, 1759, 3030, 3032, 3033, 3042, 3046, 3048, 3048, 3053, 3060, 3075, 3077, 3092, 3096, 3102, 3105, 3108, 3126, 3136, 3184, 3230, 3443, 3472, 3548, 3583, 3608, 3752
Zero-point energy: 11.370 eV
Entropy at 298.15 K (vibrations below 60 cm^-1 counted as 60): 676.5 J/(mol K)
Rotational constants (GHz): 0.390, 0.127, 0.113

49
NN[C@H]1CCSC[C@@H](S(=O)(=O)N[C@]23CC[C@@H](C(N)=O)C[C@H]2C3)C1
S 0.43 1.99 3.51
H -1.68 -4.82 -4.57
H -2.43 -0.72 -2.90
H -2.96 -3.85 -0.90
C -1.55 -1.06 -2.36
N -1.42 -4.32 -3.74
C -2.19 -2.27 0.34
O -3.14 -2.89 -3.99
O 1.02 -1.72 0.23
S 0.69 -1.14 1.49
C -1.65 -0.86 0.25
H 1.57 3.71 -0.48
H -2.46 1.21 0.18
H 3.22 3.25 -2.28
H -0.75 -2.96 -1.76
H -2.95 -2.32 1.12
H 0.79 4.29 3.12
H 0.64 1.62 0.64
H 1.55 -0.03 3.88
C -1.71 -2.55 -2.10
C -2.74 -2.78 -0.99
N 2.51 3.33 -0.43
H -0.59 -4.59 -3.25
C -2.53 0.24 -0.29
C 2.37 3.38 1.98
C -1.35 -0.25 -1.09
O 0.72 -1.93 2.68
C 0.93 3.42 2.48
H 1.99 2.20 -2.05
H -0.49 0.40 -1.09
H 3.03 3.10 2.80
H -1.24 -0.32 2.23
H -1.37 -2.92 0.65
H -3.67 -2.28 -1.26
C -2.16 -3.25 -3.36
C 2.61 2.47 0.75
H 3.64 2.12 0.77
H -3.51 -0.04 -0.64
H 2.78 -0.28 1.66
C 1.74 0.78 3.18
H 2.65 4.39 1.68
N -0.78 -0.44 1.33
H 1.87 0.77 -0.30
H -0.69 -0.90 -3.02
N 2.82 2.59 -1.62
C 1.67 1.27 0.65
C 1.82 0.23 1.76
H 2.70 1.21 3.45
H 0.23 3.51 1.65

### COCC(=O)/C=C/C#N, C6H7NO2

Frequencies (harmonic, cm-1): 44, 69, 86, 111, 133, 198, 230, 280, 339, 430, 460, 550, 591, 628, 853, 894, 1003, 1008, 1026, 1029, 1146, 1189, 1197, 1242, 1259, 1298, 1327, 1399, 1477, 1496, 1502, 1518, 1654, 1755, 2275, 2996, 3007, 3035, 3068, 3154, 3191, 3234
Zero-point energy: 3.310 eV
Entropy at 298.15 K (vibrations below 60 cm^-1 counted as 60): 416.5 J/(mol K)
Rotational constants (GHz): 3.010, 0.757, 0.610

16
COCC(=O)/C=C/C#N
H 0.73 -1.59 -1.28
C 1.75 0.66 -2.14
H -0.54 -0.59 -2.01
O -1.50 -1.82 0.12
C -0.62 0.09 1.20
H -2.08 -0.91 2.33
C -1.34 0.80 3.40
C -0.74 -0.88 0.08
C 0.13 -0.68 -1.14
O 0.94 0.45 -1.00
N -1.31 1.51 4.32
C -1.39 -0.08 2.29
H 2.34 1.55 -1.96
H 0.08 0.90 1.12
H 2.41 -0.20 -2.31
H 1.14 0.81 -3.03